**Vibrations of O=C(/C=C/[C@H](O)S)[N+](=O)[O-], C4H5NO4S, calculated (isolated molecules, harmonic)**

Harmonic vibrations (cm^-1): 10, 31, 88, 112, 145, 250, 264, 286, 311, 359, 406, 413, 479, 519, 603, 676, 764, 802, 874, 877, 934, 988, 1021, 1082, 1157, 1217, 1288, 1319, 1327, 1359, 1412, 1626, 1680, 1854, 2697, 3022, 3190, 3266, 3836
Zero-point energy: 60.8 kcal/mol
Entropy at 298.15 K (vibrations below 60 cm^-1 counted as 60): 431.7 J/(mol K)
Rotational constants (GHz): 2.693, 0.475, 0.431